**Conformers, calculated (gas phase, atoms numbered as in the SMILES, hydrogens last, machine-learned potential, ±0.4 kJ/mol)**

**CC(C)(C)/C=C/C=C/c1ccc(C#N)cc1**

conformer: shape, relative energy (kJ/mol)
1: C1-C2-C5-C6 -1°; C5-C6-C7-C8 180°; C7-C8-C9-C10 176°, 0.00
2: C1-C2-C5-C6 -121°; C5-C6-C7-C8 33°; C7-C8-C9-C10 12°, 13.49

**CC(C)(C)/C=C\C=C/c1ccc(C#N)cc1**

1: C1-C2-C5-C6 173°; C5-C6-C7-C8 -169°; C7-C8-C9-C10 -144°, 0.00
2: C1-C2-C5-C6 3°; C5-C6-C7-C8 167°; C7-C8-C9-C10 144°, 1.67
3: C1-C2-C5-C6 -134°; C5-C6-C7-C8 -71°; C7-C8-C9-C10 -41°, 11.77
4: C1-C2-C5-C6 12°; C5-C6-C7-C8 72°; C7-C8-C9-C10 37°, 11.90